Proton affinities, computed (gas phase, 298.15 K, machine-learned potential, ±0.5 kcal/mol):

**O=C1CCC1c1cccs1**

ion formed: atom, proton affinity (kcal/mol)
- [OH+]=C1CCC1c1cccs1: O, 197.5

**O=C1CCC1c1ccncc1**

- O=C1CCC1c1cc[nH+]cc1: N, 227.2
- [OH+]=C1CCC1c1ccncc1: O, 192.2

**O=CC1CCC1=O**

- O=CC1CCC1=[OH+]: O, 193.1

**C#CC1CCC(SC)C1=O**

- C#CC1CCC([SH+]C)C1=O: S, 201.4

**C#CCC1CCC(Oc2ccccc2)C1=O**

- C#CCC1CCC(Oc2ccccc2)C1=[OH+]: O, 202.7
- C#CCC1CCC([OH+]c2ccccc2)C1=O: O, 199.3

**C#CCC1CCC(S)C1=O**

- C#CCC1CCC(S)C1=[OH+]: O, 201.0
- C#CCC1CCC([SH2+])C1=O: S, 194.3